Interaction energies, computed (gas phase, molecules kept rigid in the shapes that they have in contact, zero with the same shapes far apart, machine-learned potential, ±0.1 kcal/mol)

CO and c1cc[nH]c1, O···H:

| distance (Å) | interaction energy (kcal/mol) |
| --- | --- |
| 1.53 | -1.8 |
| 1.73 | -5.5 |
| 1.93 | -6.2 |
| 2.13 | -5.8 |
| 2.33 | -5.1 |
| 2.63 | -3.9 |
| 2.93 | -2.9 |
| 3.43 | -1.8 |
| 3.93 | -1.2 |
| 4.93 | -0.6 |
| 5.93 | -0.3 |
| 7.93 | -0.1 |

OC[C@@H](S)Cl and Fc1ccccc1, Cl···C:

| distance (Å) | interaction energy (kcal/mol) |
| --- | --- |
| 3.50 | -2.3 |
| 3.70 | -4.3 |
| 3.90 | -4.7 |
| 4.10 | -4.5 |
| 4.30 | -3.9 |
| 4.60 | -3.0 |
| 4.90 | -2.2 |
| 5.40 | -1.3 |
| 5.90 | -0.8 |
| 6.90 | -0.3 |
| 7.90 | -0.2 |
| 9.90 | 0.0 |

O=C1NC[C@@H]1S and c1ccsc1, N···S:

| distance (Å) | interaction energy (kcal/mol) |
| --- | --- |
| 3.11 | -3.3 |
| 3.31 | -5.4 |
| 3.51 | -5.9 |
| 3.71 | -5.6 |
| 3.91 | -5.0 |
| 4.21 | -4.0 |
| 4.51 | -3.0 |
| 5.01 | -1.9 |
| 5.51 | -1.2 |
| 6.51 | -0.5 |
| 7.51 | -0.2 |
| 9.51 | -0.1 |

CSSC and O=CC=O, S···C:

| distance (Å) | interaction energy (kcal/mol) |
| --- | --- |
| 2.80 | -2.5 |
| 3.00 | -4.5 |
| 3.20 | -5.0 |
| 3.40 | -4.7 |
| 3.60 | -4.2 |
| 3.90 | -3.2 |
| 4.20 | -2.4 |
| 4.70 | -1.5 |
| 5.20 | -0.9 |
| 6.20 | -0.4 |
| 7.20 | -0.2 |
| 9.20 | -0.1 |